# Reaction enthalpies from bond strengths, calculated (isolated molecules, 298.15 K, bond dissociation enthalpies in kJ/mol, ±2 kJ/mol)

CC(=O)OC1CCC(=O)C(F)C1 + O -> CC(=O)O + O=C1CCC(O)CC1F
Broken: C-O in CC(=O)OC1CCC(=O)C(F)C1 423, O-H in O 496
Formed: C-O in CC(=O)O 457, O-H in O=C1CCC(O)CC1F 448
ΔH = 919 - 905 = 14 kJ/mol

CSCC(=O)c1cccc(C(F)(F)F)c1 + N -> NCC(=O)c1cccc(C(F)(F)F)c1 + CS
Broken: C-S in CSCC(=O)c1cccc(C(F)(F)F)c1 282, N-H in N 449
Formed: C-N in NCC(=O)c1cccc(C(F)(F)F)c1 337, S-H in CS 360
ΔH = 731 - 697 = 34 kJ/mol

CC(S)CN + N -> NCC(N)S + C
Broken: C-C in CC(S)CN 349, N-H in N 449
Formed: C-N in NCC(N)S 342, C-H in C 438
ΔH = 798 - 780 = 18 kJ/mol

C#Cc1cccc(CCN(C)C)c1 + C -> CCCN(C)C + C#Cc1ccccc1
Broken: C-C in C#Cc1cccc(CCN(C)C)c1 430, C-H in C 438
Formed: C-C in CCCN(C)C 373, C-H in C#Cc1ccccc1 472
ΔH = 868 - 845 = 23 kJ/mol

OC1CCOC1 + BrBr -> Br + OC1COC(Br)C1
Broken: H-C in OC1CCOC1 391, Br-Br in BrBr 192
Formed: H-Br in Br 365, C-Br in OC1COC(Br)C1 290
ΔH = 583 - 655 = -72 kJ/mol